Reaction energies (computed, isolated molecules, 298.15 K, ±3 kJ/mol)

reaction	type	heat of reaction (kJ/mol)
CC(C)C[N+](=O)[O-] + CC(F)(F)F -> CC(C[N+](=O)[O-])CC(F)(F)F + methane (C)	reverse of the exchange of groups with methane	2.8